Reaction enthalpies from bond strengths, computed (gas phase, 298.15 K, bond dissociation enthalpies in kJ/mol, machine-learned potential, ±2 kJ/mol)

NCNC(=O)NCc1ccccc1 + chloromethane, CCl → CCNC(=O)NCN + chlorobenzene, Clc1ccccc1: ΔH -1.1 kJ/mol
  broken: C-C in NCNC(=O)NCc1ccccc1 405.0, C-Cl in chloromethane, CCl 349.7
  formed: C-C in CCNC(=O)NCN 350.4, C-Cl in chlorobenzene, Clc1ccccc1 405.4

C=C(C)C=C[N+](=O)[O-] + hydrogen peroxide, OO → C=C(C)O + O=[N+]([O-])C=CO: ΔH -255.3 kJ/mol
  broken: C-C in C=C(C)C=C[N+](=O)[O-] 490.9, O-O in hydrogen peroxide, OO 209.5
  formed: C-O in C=C(C)O 458.8, C-O in O=[N+]([O-])C=CO 496.9